## Acidities, computed (gas phase, 298.15 K, from a machine-learned potential, ±0.6 kcal/mol)

### CC(=O)Nc1ccc2cccc([N+](=O)[O-])c2c1

ion formed: atom; deprotonation enthalpy (kcal/mol)
- CC(=O)[N-]c1ccc2cccc([N+](=O)[O-])c2c1: N; 339.4
- [CH2-]C(=O)Nc1ccc2cccc([N+](=O)[O-])c2c1: C; 357.2

### N#CC1CCCC(O)C1

- N#CC1CCCC([O-])C1: O; 361.8
- N#C[C-]1CCCC(O)C1: C; 370.6

### CC(C)(C)c1cccc(C=CCC(=O)O)c1

- CC(C)(C)c1cccc(C=CCC(=O)[O-])c1: O; 336.5
- CC(C)(C)c1cccc(C=C[CH-]C(=O)O)c1: C; 344.2